Bond strengths, computed (gas phase, 298.15 K, ±0.03 eV):

CC(C)CC(=O)c1cccc(C(C)(C)C)c1:

| bond | radicals formed | bond dissociation enthalpy (eV) |
| --- | --- | --- |
| C-H | CC(C)CC(=O)c1c[c]cc(C(C)(C)C)c1 + [H] | 4.877 |
| C-H | CC(C)CC(=O)c1[c]ccc(C(C)(C)C)c1 + [H] | 4.850 |
| C-H | CC(C)CC(=O)c1cc[c]c(C(C)(C)C)c1 + [H] | 4.831 |
| C-H | CC(C)CC(=O)c1[c]c(C(C)(C)C)ccc1 + [H] | 4.785 |
| C-H | [CH2]C(C)(C)c1cccc(C(=O)CC(C)C)c1 + [H] | 4.442 |
| C-H | [CH2]C(C)CC(=O)c1cccc(C(C)(C)C)c1 + [H] | 4.407 |
| C-C | CC(C)CC(=O)c1c[c]ccc1 + C[C](C)C | 4.278 |
| C-C | CC(C)C[C]=O + CC(C)(C)c1c[c]ccc1 | 4.242 |
| C-H | C[C](C)CC(=O)c1cccc(C(C)(C)C)c1 + [H] | 4.186 |
| C-H | CC(C)[CH]C(=O)c1cccc(C(C)(C)C)c1 + [H] | 3.990 |
| C-C | [CH3] + C[CH]CC(=O)c1cccc(C(C)(C)C)c1 | 3.827 |
| C-C | [CH2]C(C)C + CC(C)(C)c1cccc([C]=O)c1 | 3.660 |
| C-C | C[CH]C + [CH2]C(=O)c1cccc(C(C)(C)C)c1 | 3.593 |
| C-C | C[C](C)c1cccc(C(=O)CC(C)C)c1 + [CH3] | 3.304 |

NC(=O)C(NC(=O)c1ccccc1)C(F)(F)F:

| bond | radicals formed | bond dissociation enthalpy (eV) |
| --- | --- | --- |
| C-F | NC(=O)C(NC(=O)c1ccccc1)[C](F)F + [F] | 5.475 |
| N-H | [NH]C(=O)C(NC(=O)c1ccccc1)C(F)(F)F + [H] | 5.004 |
| C-H | NC(=O)C(NC(=O)c1c[c]ccc1)C(F)(F)F + [H] | 4.897 |
| C-H | NC(=O)C(NC(=O)c1cc[c]cc1)C(F)(F)F + [H] | 4.897 |
| C-H | NC(=O)C(NC(=O)c1[c]cccc1)C(F)(F)F + [H] | 4.838 |
| N-H | NC(=O)C([N]C(=O)c1ccccc1)C(F)(F)F + [H] | 4.740 |
| C-C | NC(=O)C(N[C]=O)C(F)(F)F + [c]1ccccc1 | 4.482 |
| C-N | [NH2] + O=[C]C(NC(=O)c1ccccc1)C(F)(F)F | 4.469 |
| C-N | [NH]C(C(N)=O)C(F)(F)F + O=[C]c1ccccc1 | 4.259 |
| C-N | NC(=O)[CH]C(F)(F)F + [NH]C(=O)c1ccccc1 | 4.080 |
| C-H | NC(=O)[C](NC(=O)c1ccccc1)C(F)(F)F + [H] | 3.986 |
| C-C | NC(=O)[CH]NC(=O)c1ccccc1 + F[C](F)F | 3.497 |
| C-C | N[C]=O + O=C(N[CH]C(F)(F)F)c1ccccc1 | 3.486 |

NC(C(=O)O)c1ccc([N+](=O)[O-])cc1:

| bond | radicals formed | bond dissociation enthalpy (eV) |
| --- | --- | --- |
| C-H | NC(C(=O)O)c1c[c]c([N+](=O)[O-])cc1 + [H] | 5.012 |
| C-H | NC(C(=O)O)c1[c]cc([N+](=O)[O-])cc1 + [H] | 4.928 |
| O-H | NC(C([O])=O)c1ccc([N+](=O)[O-])cc1 + [H] | 4.784 |
| C-O | NC([C]=O)c1ccc([N+](=O)[O-])cc1 + [OH] | 4.712 |
| N-H | [NH]C(C(=O)O)c1ccc([N+](=O)[O-])cc1 + [H] | 4.425 |
| C-C | N[CH]C(=O)O + O=[N+]([O-])c1cc[c]cc1 | 3.559 |
| C-N | NC(C(=O)O)c1cc[c]cc1 + O=[N+][O-] | 3.192 |
| C-H | N[C](C(=O)O)c1ccc([N+](=O)[O-])cc1 + [H] | 3.163 |
| C-N | [NH2] + O=C(O)[CH]c1ccc([N+](=O)[O-])cc1 | 3.042 |
| C-C | N[CH]c1ccc([N+](=O)[O-])cc1 + O=[C]O | 2.998 |